# Conformers, computed (gas phase, atoms numbered as in the SMILES, hydrogens last, machine-learned potential, ±0.4 kJ/mol)

## COC(=O)CC(C)(C)Cl

{"conformer": "1", "shape": "C1-O2-C3-O4 0°; O2-C3-C5-C6 179°; C3-C5-C6-C7 -64°", "relative_energy_kj_per_mol": 0.00}
{"conformer": "2", "shape": "C1-O2-C3-O4 1°; O2-C3-C5-C6 105°; C3-C5-C6-C7 -57°", "relative_energy_kj_per_mol": 2.04}
{"conformer": "3", "shape": "C1-O2-C3-O4 2°; O2-C3-C5-C6 114°; C3-C5-C6-C7 63°", "relative_energy_kj_per_mol": 2.49}
{"conformer": "4", "shape": "C1-O2-C3-O4 3°; O2-C3-C5-C6 64°; C3-C5-C6-C7 -72°", "relative_energy_kj_per_mol": 7.41}
{"conformer": "5", "shape": "C1-O2-C3-O4 180°; O2-C3-C5-C6 180°; C3-C5-C6-C7 -64°", "relative_energy_kj_per_mol": 30.14}

## COC(=O)CC(C)(C)NC(C)=O

{"conformer": "1", "shape": "C1-O2-C3-O4 0°; O2-C3-C5-C6 -112°; C3-C5-C6-C7 60°; C5-C6-N9-C10 -179°; C6-N9-C10-C11 -172°; hydrogen bond N9-H···O4 2.10 Å", "relative_energy_kj_per_mol": 0.00}
{"conformer": "2", "shape": "C1-O2-C3-O4 1°; O2-C3-C5-C6 -172°; C3-C5-C6-C7 -178°; C5-C6-N9-C10 -55°; C6-N9-C10-C11 167°", "relative_energy_kj_per_mol": 2.05}
{"conformer": "3", "shape": "C1-O2-C3-O4 0°; O2-C3-C5-C6 102°; C3-C5-C6-C7 -175°; C5-C6-N9-C10 -57°; C6-N9-C10-C11 172°", "relative_energy_kj_per_mol": 6.54}
{"conformer": "4", "shape": "C1-O2-C3-O4 1°; O2-C3-C5-C6 83°; C3-C5-C6-C7 57°; C5-C6-N9-C10 -179°; C6-N9-C10-C11 -175°", "relative_energy_kj_per_mol": 6.86}
{"conformer": "5", "shape": "C1-O2-C3-O4 0°; O2-C3-C5-C6 180°; C3-C5-C6-C7 -62°; C5-C6-N9-C10 62°; C6-N9-C10-C11 176°", "relative_energy_kj_per_mol": 8.02}

## COC(=O)CC(C)(C)O

{"conformer": "1", "shape": "C1-O2-C3-O4 -1°; O2-C3-C5-C6 156°; C3-C5-C6-C7 -62°; C5-C6-O9-H21 -55°; hydrogen bond O9-H···O4 2.02 Å", "relative_energy_kj_per_mol": 0.00}
{"conformer": "2", "shape": "C1-O2-C3-O4 1°; O2-C3-C5-C6 56°; C3-C5-C6-C7 172°; C5-C6-O9-H21 51°", "relative_energy_kj_per_mol": 7.33}
{"conformer": "3", "shape": "C1-O2-C3-O4 0°; O2-C3-C5-C6 -180°; C3-C5-C6-C7 63°; C5-C6-O9-H21 180°", "relative_energy_kj_per_mol": 12.39}
{"conformer": "4", "shape": "C1-O2-C3-O4 1°; O2-C3-C5-C6 105°; C3-C5-C6-C7 -55°; C5-C6-O9-H21 -172°", "relative_energy_kj_per_mol": 13.97}
{"conformer": "5", "shape": "C1-O2-C3-O4 1°; O2-C3-C5-C6 -167°; C3-C5-C6-C7 60°; C5-C6-O9-H21 72°", "relative_energy_kj_per_mol": 14.19}

## COC(=O)CC(C)(C)OC(C)=O

{"conformer": "1", "shape": "C1-O2-C3-O4 0°; O2-C3-C5-C6 105°; C3-C5-C6-C7 -63°; C5-C6-O9-C10 56°; C6-O9-C10-C11 -170°", "relative_energy_kj_per_mol": 0.00}
{"conformer": "2", "shape": "C1-O2-C3-O4 -1°; O2-C3-C5-C6 -93°; C3-C5-C6-C7 -62°; C5-C6-O9-C10 60°; C6-O9-C10-C11 -176°", "relative_energy_kj_per_mol": 0.27}
{"conformer": "3", "shape": "C1-O2-C3-O4 -1°; O2-C3-C5-C6 170°; C3-C5-C6-C7 67°; C5-C6-O9-C10 -63°; C6-O9-C10-C11 -178°", "relative_energy_kj_per_mol": 1.88}
{"conformer": "4", "shape": "C1-O2-C3-O4 0°; O2-C3-C5-C6 179°; C3-C5-C6-C7 63°; C5-C6-O9-C10 180°; C6-O9-C10-C11 180°", "relative_energy_kj_per_mol": 4.30}

## COC(=O)CC(C)(C)S

{"conformer": "1", "shape": "C1-O2-C3-O4 -1°; O2-C3-C5-C6 175°; C3-C5-C6-C7 179°; C5-C6-S9-H21 -65°", "relative_energy_kj_per_mol": 0.00}
{"conformer": "2", "shape": "C1-O2-C3-O4 0°; O2-C3-C5-C6 -177°; C3-C5-C6-C7 62°; C5-C6-S9-H21 66°", "relative_energy_kj_per_mol": 4.18}
{"conformer": "3", "shape": "C1-O2-C3-O4 1°; O2-C3-C5-C6 105°; C3-C5-C6-C7 -54°; C5-C6-S9-H21 66°", "relative_energy_kj_per_mol": 4.40}
{"conformer": "4", "shape": "C1-O2-C3-O4 0°; O2-C3-C5-C6 98°; C3-C5-C6-C7 -61°; C5-C6-S9-H21 -65°", "relative_energy_kj_per_mol": 5.24}
{"conformer": "5", "shape": "C1-O2-C3-O4 0°; O2-C3-C5-C6 180°; C3-C5-C6-C7 63°; C5-C6-S9-H21 180°", "relative_energy_kj_per_mol": 5.52}

## COC(=O)CC(C)(C)S(C)(=O)=O

{"conformer": "1", "shape": "C1-O2-C3-O4 0°; O2-C3-C5-C6 179°; C3-C5-C6-C7 -63°; C5-C6-S9-C10 -180°", "relative_energy_kj_per_mol": 0.00}
{"conformer": "2", "shape": "C1-O2-C3-O4 -8°; O2-C3-C5-C6 -72°; C3-C5-C6-C7 72°; C5-C6-S9-C10 -50°", "relative_energy_kj_per_mol": 0.80}
{"conformer": "3", "shape": "C1-O2-C3-O4 0°; O2-C3-C5-C6 108°; C3-C5-C6-C7 -53°; C5-C6-S9-C10 -175°", "relative_energy_kj_per_mol": 2.16}
{"conformer": "4", "shape": "C1-O2-C3-O4 -1°; O2-C3-C5-C6 -105°; C3-C5-C6-C7 -70°; C5-C6-S9-C10 64°", "relative_energy_kj_per_mol": 2.72}
{"conformer": "5", "shape": "C1-O2-C3-O4 -1°; O2-C3-C5-C6 -158°; C3-C5-C6-C7 173°; C5-C6-S9-C10 -95°", "relative_energy_kj_per_mol": 3.15}